# Computed conformers (gas phase, atoms numbered as in the SMILES, hydrogens last, from a machine-learned potential, ±0.4 kJ/mol)

## CN(C)[C@@H]1CC[C@@H]2C[C@@H](C(F)(F)F)[C@]2(OCc2ccnnc2)C1

conformer,shape,relative energy (kJ/mol)
1,C1-N2-C4-C5 72°; C8-C9-C10-F11 49°; C9-C14-O15-C16 -75°; C14-O15-C16-C17 -101°; O15-C16-C17-C18 150°,0.00
2,C1-N2-C4-C5 -167°; C8-C9-C10-F11 -71°; C9-C14-O15-C16 -75°; C14-O15-C16-C17 -100°; O15-C16-C17-C18 152°,1.04
3,C1-N2-C4-C5 -71°; C8-C9-C10-F11 48°; C9-C14-O15-C16 -80°; C14-O15-C16-C17 161°; O15-C16-C17-C18 -147°,6.22
4,C1-N2-C4-C5 -164°; C8-C9-C10-F11 48°; C9-C14-O15-C16 -80°; C14-O15-C16-C17 160°; O15-C16-C17-C18 -131°,6.79
5,C1-N2-C4-C5 -162°; C8-C9-C10-F11 42°; C9-C14-O15-C16 85°; C14-O15-C16-C17 83°; O15-C16-C17-C18 -135°,7.56

## CN(C)[C@@H]1CC[C@@H]2C[C@H](C(F)(F)F)[C@]2(OCc2ccnnc2)C1

conformer,shape,relative energy (kJ/mol)
1,C1-N2-C4-C5 50°; C8-C9-C10-F11 -43°; C9-C14-O15-C16 -88°; C14-O15-C16-C17 -95°; O15-C16-C17-C18 134°,0.00
2,C1-N2-C4-C5 54°; C8-C9-C10-F11 80°; C9-C14-O15-C16 -64°; C14-O15-C16-C17 -174°; O15-C16-C17-C18 12°,3.50
3,C1-N2-C4-C5 -72°; C8-C9-C10-F11 -167°; C9-C14-O15-C16 -73°; C14-O15-C16-C17 -178°; O15-C16-C17-C18 7°,6.27
4,C1-N2-C4-C5 -57°; C8-C9-C10-F11 -39°; C9-C14-O15-C16 69°; C14-O15-C16-C17 87°; O15-C16-C17-C18 -144°,7.94
5,C1-N2-C4-C5 -48°; C8-C9-C10-F11 -42°; C9-C14-O15-C16 -62°; C14-O15-C16-C17 -165°; O15-C16-C17-C18 -130°,8.23

## COc1ccc(C=C=CCF)cc1

conformer,shape,relative energy (kJ/mol)
1,C1-O2-C3-C4 0°; C5-C6-C7-C8 177°; C8-C9-C10-F11 -123°,0.00
2,C1-O2-C3-C4 179°; C5-C6-C7-C8 -176°; C8-C9-C10-F11 120°,0.34
3,C1-O2-C3-C4 -179°; C5-C6-C7-C8 -2°; C8-C9-C10-F11 -120°,0.47
4,C1-O2-C3-C4 1°; C5-C6-C7-C8 4°; C8-C9-C10-F11 120°,1.31

## Nc1ccc2c(/N=C(/Cl)[C@@H]3CCOC3)cccc2c1

conformer,shape,relative energy (kJ/mol)
1,H20-N1-C2-C3 -160°; C5-C6-N7-C8 -86°; N7-C8-C10-C11 -131°,0.00
2,H20-N1-C2-C3 160°; C5-C6-N7-C8 89°; N7-C8-C10-C11 -124°,0.78
3,H20-N1-C2-C3 -29°; C5-C6-N7-C8 -107°; N7-C8-C10-C11 -127°,1.18
4,H20-N1-C2-C3 160°; C5-C6-N7-C8 89°; N7-C8-C10-C11 -114°,1.88
5,H20-N1-C2-C3 160°; C5-C6-N7-C8 -84°; N7-C8-C10-C11 -123°,2.69

## Nc1ccc2c(/N=C(\Cl)[C@@H]3CCOC3)cccc2c1

conformer,shape,relative energy (kJ/mol)
1,H20-N1-C2-C3 -30°; C5-C6-N7-C8 -94°; N7-C8-C10-C11 9°,0.00
2,H20-N1-C2-C3 -161°; C5-C6-N7-C8 112°; N7-C8-C10-C11 4°,4.63
3,H20-N1-C2-C3 161°; C5-C6-N7-C8 -99°; N7-C8-C10-C11 -117°,7.81
4,H20-N1-C2-C3 -30°; C5-C6-N7-C8 94°; N7-C8-C10-C11 -121°,7.92
5,H20-N1-C2-C3 160°; C5-C6-N7-C8 96°; N7-C8-C10-C11 112°,9.23

## CC#CC[C@@H](Br)C(N)=O

conformer,shape,relative energy (kJ/mol)
1,C3-C4-C5-Br6 -64°; C4-C5-C7-N8 -115°; C5-C7-N8-H16 176°,0.00
2,C3-C4-C5-Br6 63°; C4-C5-C7-N8 -119°; C5-C7-N8-H16 -179°,0.89
3,C3-C4-C5-Br6 170°; C4-C5-C7-N8 159°; C5-C7-N8-H16 169°,4.03
4,C3-C4-C5-Br6 179°; C4-C5-C7-N8 -68°; C5-C7-N8-H16 -24°,4.84